## Calculated vibrations (isolated molecules, harmonic)

### N#CC[C@@H]1CC[C@H]1c1ccccc1, C12H13N

Harmonic vibrations (cm^-1): 31, 45, 80, 116, 143, 211, 223, 334, 358, 365, 379, 411, 514, 537, 627, 636, 664, 711, 749, 765, 801, 859, 875, 898, 920, 927, 953, 977, 988, 1006, 1019, 1034, 1051, 1070, 1091, 1117, 1145, 1173, 1200, 1220, 1225, 1247, 1255, 1260, 1267, 1294, 1322, 1333, 1353, 1383, 1413, 1473, 1488, 1491, 1512, 1535, 1631, 1654, 2296, 3048, 3054, 3063, 3068, 3071, 3100, 3124, 3137, 3168, 3172, 3186, 3195, 3208
Zero-point energy: 137.6 kcal/mol
Entropy at 298.15 K (vibrations below 60 cm^-1 counted as 60): 444.6 J/(mol K)
Rotational constants (GHz): 1.497, 0.491, 0.424

### O=C(O)[C@@H](Cc1ccco1)Oc1ccccc1, C13H12O4

Harmonic vibrations (cm^-1): 24, 34, 42, 48, 59, 93, 134, 174, 208, 248, 301, 343, 347, 419, 422, 515, 559, 587, 609, 612, 621, 637, 652, 702, 722, 748, 764, 787, 805, 820, 836, 878, 900, 903, 915, 922, 951, 980, 998, 1015, 1028, 1046, 1069, 1105, 1114, 1126, 1171, 1180, 1197, 1199, 1221, 1247, 1273, 1290, 1312, 1331, 1362, 1374, 1386, 1402, 1426, 1471, 1492, 1534, 1553, 1639, 1652, 1653, 1814, 3056, 3072, 3122, 3185, 3192, 3205, 3210, 3215, 3260, 3271, 3294, 3768
Zero-point energy: 142.7 kcal/mol
Entropy at 298.15 K (vibrations below 60 cm^-1 counted as 60): 516.4 J/(mol K)
Rotational constants (GHz): 0.667, 0.317, 0.250

### CS(=O)(=O)[C@@H]1CCC=C1Br, C6H9BrO2S

Harmonic vibrations (cm^-1): 38, 98, 128, 192, 199, 217, 242, 281, 315, 359, 366, 456, 511, 545, 649, 746, 779, 828, 848, 876, 926, 970, 973, 978, 1038, 1048, 1079, 1166, 1180, 1230, 1250, 1259, 1304, 1334, 1352, 1356, 1372, 1458, 1460, 1486, 1504, 1657, 3058, 3064, 3074, 3095, 3103, 3134, 3166, 3188, 3222
Zero-point energy: 91.7 kcal/mol
Entropy at 298.15 K (vibrations below 60 cm^-1 counted as 60): 425.6 J/(mol K)
Rotational constants (GHz): 1.248, 0.649, 0.489

### C#C/C(Cc1ccc(Cl)cc1)=N/O, C10H8ClNO

Harmonic vibrations (cm^-1): 14, 37, 59, 120, 166, 199, 202, 305, 326, 356, 402, 414, 417, 457, 502, 529, 553, 596, 643, 644, 669, 693, 736, 801, 837, 842, 869, 942, 965, 983, 990, 1037, 1118, 1120, 1162, 1198, 1227, 1269, 1310, 1330, 1342, 1406, 1441, 1487, 1531, 1622, 1645, 1660, 2168, 3076, 3141, 3183, 3190, 3212, 3213, 3462, 3839
Zero-point energy: 96.7 kcal/mol
Entropy at 298.15 K (vibrations below 60 cm^-1 counted as 60): 459.7 J/(mol K)
Rotational constants (GHz): 1.392, 0.353, 0.307

### C[C@@H]1C[C@@H](N)[C@@H]2NCS[C@H](C(=O)Oc3ccccc3)[C@]2(S)C1, C16H22N2O2S2

Harmonic vibrations (cm^-1): 8, 19, 40, 61, 93, 103, 119, 139, 152, 177, 196, 228, 229, 238, 254, 258, 279, 294, 312, 319, 343, 350, 416, 418, 427, 434, 444, 485, 488, 503, 518, 548, 592, 623, 662, 693, 700, 718, 724, 746, 773, 791, 805, 832, 843, 856, 865, 875, 911, 918, 936, 943, 949, 978, 982, 985, 991, 1003, 1020, 1036, 1044, 1068, 1075, 1092, 1093, 1115, 1147, 1157, 1160, 1170, 1172, 1173, 1182, 1210, 1229, 1232, 1244, 1287, 1294, 1306, 1322, 1323, 1330, 1347, 1347, 1358, 1376, 1389, 1407, 1409, 1414, 1424, 1473, 1481, 1489, 1491, 1504, 1507, 1517, 1529, 1644, 1649, 1652, 1808, 2610, 3002, 3016, 3017, 3021, 3025, 3044, 3052, 3059, 3065, 3098, 3109, 3112, 3125, 3187, 3196, 3204, 3211, 3215, 3487, 3530, 3573
Zero-point energy: 229.1 kcal/mol
Entropy at 298.15 K (vibrations below 60 cm^-1 counted as 60): 616.9 J/(mol K)
Rotational constants (GHz): 0.462, 0.147, 0.133

### C[C@@H]1C[C@H](N)[C@@H]2NCS[C@@H](C(=O)Oc3ccccc3)[C@@]2(S)C1, C16H22N2O2S2

Harmonic vibrations (cm^-1): 18, 20, 45, 60, 70, 100, 135, 152, 160, 165, 185, 199, 232, 246, 252, 273, 285, 310, 323, 332, 353, 371, 381, 415, 417, 422, 434, 454, 484, 504, 522, 548, 615, 623, 646, 669, 684, 700, 701, 730, 779, 801, 812, 837, 842, 847, 864, 871, 889, 899, 916, 926, 949, 964, 982, 984, 1004, 1015, 1021, 1044, 1061, 1078, 1093, 1094, 1114, 1131, 1141, 1150, 1163, 1172, 1173, 1182, 1188, 1208, 1232, 1247, 1255, 1264, 1307, 1313, 1322, 1324, 1340, 1345, 1348, 1355, 1368, 1384, 1392, 1410, 1415, 1434, 1475, 1489, 1491, 1498, 1501, 1505, 1507, 1528, 1644, 1649, 1662, 1791, 2665, 3011, 3023, 3025, 3028, 3041, 3069, 3071, 3074, 3087, 3094, 3099, 3110, 3134, 3187, 3195, 3203, 3210, 3215, 3501, 3507, 3596
Zero-point energy: 229.2 kcal/mol
Entropy at 298.15 K (vibrations below 60 cm^-1 counted as 60): 619.0 J/(mol K)
Rotational constants (GHz): 0.439, 0.153, 0.132